**Electron affinities of radicals, calculated (isolated molecules, 298.15 K, from a machine-learned potential, ±1.9 kJ/mol)**

{"radical": "C=C(C)C(C)C[NH]", "anion": "C=C(C)C(C)C[NH-]", "electron_affinity_kj_per_mol": 83.7}
{"radical": "C=CCC(C[NH])CCC", "anion": "C=CCC(C[NH-])CCC", "electron_affinity_kj_per_mol": 84.3}
{"radical": "C=CCC(C)C[NH]", "anion": "C=CCC(C)C[NH-]", "electron_affinity_kj_per_mol": 84.4}
{"radical": "C=CCC(C[NH])OC", "anion": "C=CCC(C[NH-])OC", "electron_affinity_kj_per_mol": 90.6}